Proton affinities (computed, gas phase, 298.15 K, ±2 kJ/mol)

**CC(=O)COS(C)(=O)=O**

ion formed: atom, proton affinity (kJ/mol)
CC(=[OH+])COS(C)(=O)=O: O, 841
CC(=O)COS(C)(=O)=[OH+]: O, 837

**C#CCNS(=O)(=O)CN**

C#CCNS(=O)(=O)C[NH3+]: N, 875
C#CCNS(=O)(=[OH+])CN: O, 827

**CS(=O)(=O)C1CCC1**

CS(=O)(=[OH+])C1CCC1: O, 825